# Bond lengths and angles (calculated, isolated molecules, atoms numbered as in the SMILES, hydrogens last)

## Oc1cc(/N=C/c2nnncc2O)cs1

bond	length (Å)
O1-C2	1.351
C2:C3	1.357
C3:C4	1.434
C4-N5	1.397
N5=C6	1.285
C6-C7	1.456
C7:N8	1.343
N8:N9	1.309
N9:N10	1.334
N10:C11	1.326
C11:C12	1.392
C12-O13	1.328
C4:C14	1.367
C14:S15	1.714
S15:C2	1.732
C12:C7	1.394
O1-H16	0.960
C3-H17	1.077
C6-H18	1.088
C11-H19	1.081
O13-H20	0.988
C14-H21	1.076

angle	value (degrees)
O1-C2-C3	124.9
O1-C2-S15	122.4
C3-C2-S15	112.7
C2-C3-C4	111.1
C3-C4-N5	127.4
C3-C4-C14	113.3
N5-C4-C14	119.4
C4-N5-C6	120.5
N5-C6-C7	119.6
C6-C7-N8	116.0
C6-C7-C12	122.8
N8-C7-C12	121.2
C7-N8-N9	121.1
N8-N9-N10	120.6

## Oc1cc(/N=C\c2nnncc2O)cs1

bond	length (Å)
O1-C2	1.350
C2:C3	1.363
C3:C4	1.433
C4-N5	1.405
N5=C6	1.276
C6-C7	1.486
C7:N8	1.347
N8:N9	1.308
N9:N10	1.332
N10:C11	1.323
C11:C12	1.393
C12-O13	1.336
C4:C14	1.369
C14:S15	1.721
S15:C2	1.722
C12:C7	1.391
O1-H16	0.961
C3-H17	1.080
C6-H18	1.086
C11-H19	1.081
O13-H20	0.971
C14-H21	1.076

angle	value (degrees)
O1-C2-C3	130.0
O1-C2-S15	117.0
C3-C2-S15	113.0
C2-C3-C4	111.1
C3-C4-N5	124.4
C3-C4-C14	113.1
N5-C4-C14	122.5
C4-N5-C6	120.0
N5-C6-C7	129.3
C6-C7-N8	112.5
C6-C7-C12	127.2
N8-C7-C12	120.1
C7-N8-N9	122.0
N8-N9-N10	120.5

## Oc1cc(N[C@H](O)c2cccnc2)c([C@](O)(S)C2CCC2)cn1

bond	length (Å)
O1-C2	1.349
C2:C3	1.389
C3:C4	1.390
C4-N5	1.386
N5-C6	1.445
C6-O7	1.411
C6-C8	1.515
C8:C9	1.389
C9:C10	1.389
C10:C11	1.388
C11:N12	1.336
N12:C13	1.333
C4:C14	1.423
C14-C15	1.523
C15-O16	1.431
C15-S17	1.834
C15-C18	1.524
C18-C19	1.543
C19-C20	1.546
C20-C21	1.546
C14:C22	1.385
C22:N23	1.339
N23:C2	1.321
C13:C8	1.393
C21-C18	1.540
O1-H24	0.964
C3-H25	1.077
N5-H26	1.009
C6-H27	1.095
O7-H28	0.960
C9-H29	1.080
C10-H30	1.080
C11-H31	1.082
C13-H32	1.084
O16-H33	0.963
S17-H34	1.337
C18-H35	1.093
C19-H36	1.089
C19-H37	1.087
C20-H38	1.087
C20-H39	1.089
C21-H40	1.090
C21-H41	1.087
C22-H42	1.082

angle	value (degrees)
O1-C2-C3	117.9
O1-C2-N23	117.2
C3-C2-N23	124.9
C2-C3-C4	118.5
C3-C4-N5	121.0
C3-C4-C14	118.2
N5-C4-C14	120.8
C4-N5-C6	123.1
N5-C6-O7	111.9
N5-C6-C8	114.8
O7-C6-C8	107.7
C6-C8-C9	122.4
C6-C8-C13	119.7
C9-C8-C13	117.9

## Oc1cc2cc(Cl)ccc2cc1Oc1nsc(OC(F)(F)F)n1

bond	length (Å)
O1-C2	1.354
C2:C3	1.369
C3:C4	1.414
C4:C5	1.417
C5:C6	1.368
C6-Cl7	1.731
C6:C8	1.411
C8:C9	1.369
C9:C10	1.416
C10:C11	1.414
C11:C12	1.363
C12-O13	1.394
O13-C14	1.342
C14:N15	1.302
N15:S16	1.657
S16:C17	1.716
C17-O18	1.347
O18-C19	1.379
C19-F20	1.316
C19-F21	1.318
C19-F22	1.319
C17:N23	1.293
C12:C2	1.416
N23:C14	1.368
C10:C4	1.419
O1-H24	0.963
C3-H25	1.081
C5-H26	1.081
C8-H27	1.079
C9-H28	1.082
C11-H29	1.080

angle	value (degrees)
O1-C2-C3	120.3
O1-C2-C12	120.3
C3-C2-C12	119.4
C2-C3-C4	120.2
C3-C4-C5	121.2
C3-C4-C10	119.8
C5-C4-C10	119.0
C4-C5-C6	119.7
C5-C6-Cl7	119.8
C5-C6-C8	121.8
Cl7-C6-C8	118.4
C6-C8-C9	119.1
C8-C9-C10	121.0
C9-C10-C11	121.6

## Oc1cc2ccccc2cc1CCc1cnsc1

bond	length (Å)
O1-C2	1.368
C2:C3	1.370
C3:C4	1.416
C4:C5	1.416
C5:C6	1.372
C6:C7	1.412
C7:C8	1.372
C8:C9	1.416
C9:C10	1.417
C10:C11	1.372
C11-C12	1.500
C12-C13	1.542
C13-C14	1.498
C14:C15	1.421
C15:N16	1.319
N16:S17	1.644
S17:C18	1.698
C11:C2	1.421
C18:C14	1.373
C9:C4	1.417
O1-H19	0.960
C3-H20	1.084
C5-H21	1.082
C6-H22	1.081
C7-H23	1.081
C8-H24	1.082
C10-H25	1.084
C12-H26	1.091
C12-H27	1.090
C13-H28	1.090
C13-H29	1.091
C15-H30	1.082
C18-H31	1.079

angle	value (degrees)
O1-C2-C3	122.6
O1-C2-C11	115.8
C3-C2-C11	121.6
C2-C3-C4	120.5
C3-C4-C5	122.1
C3-C4-C9	118.9
C5-C4-C9	119.0
C4-C5-C6	120.6
C5-C6-C7	120.4
C6-C7-C8	120.1
C7-C8-C9	120.7
C8-C9-C10	122.0
C8-C9-C4	119.2
C10-C9-C4	118.8